# Tautomers (computed, isolated molecules, 298.15 K, ±1.7 to 4 kJ/mol)

tautomer A: tautomer B, ΔH (A to B) (kJ/mol), ΔG (A to B) (kJ/mol)
CS(=O)(=O)c1c(CO)ccc(C(=O)O)c1C(O)=CC=C=O: CS(=O)(=O)c1c(CO)ccc(C(=O)O)c1C(=O)CC#CO, 94.9, 93.1
CS(=O)(=O)c1c(CO)ccc(C(=O)O)c1C(O)=CC#CO: CS(=O)(=O)c1c(CO)ccc(C(=O)O)c1C(=O)CC#CO, -31.3, -29.4
CS(=O)(=O)c1c(CO)ccc(C(=O)O)c1C(=O)CC=C=O: CS(=O)(=O)c1c(CO)ccc(C(=O)O)c1C(=O)CC#CO, 132.1, 129.1
CS(=O)(=O)c1c(OC(CC(=N)O)S(C)(=O)=O)nsc1Br: CS(=O)(=O)c1c(OC(CC(N)=O)S(C)(=O)=O)nsc1Br, -54.4, -57.2
CS(=O)(=O)c1c(OC(C=C(N)O)S(C)(=O)=O)nsc1Br: CS(=O)(=O)c1c(OC(CC(N)=O)S(C)(=O)=O)nsc1Br, -77.9, -80.3
CS(=O)(=O)c1cn[nH]n1: CS(=O)(=O)c1c[nH]nn1, 10.1, 10.1
CS(=O)(=O)c1cnn[nH]1: CS(=O)(=O)c1c[nH]nn1, -0.3, -0.1
CS(=O)(=O)C1=C(C(=O)OC2CCCOC2)C(=O)CC(CN)=C1: CS(=O)(=O)c1cc(CN)cc(O)c1C(=O)OC1CCCOC1, -105.2, -98.2
CS(=O)(=O)C1=CC(CN)=CC(=O)C1C(=O)OC1CCCOC1: CS(=O)(=O)c1cc(CN)cc(O)c1C(=O)OC1CCCOC1, -96.8, -90.7
CS(=O)(=O)c1cc(=NCC#N)c2n[nH]ncc-2n1: CS(=O)(=O)c1cc(NCC#N)c2nnncc2n1, -75.3, -76.8
CS(=O)(=O)c1cc(=NCC#N)c2nnncc2[nH]1: CS(=O)(=O)c1cc(NCC#N)c2nnncc2n1, -65.8, -66.4
CS(=O)(=O)c1cc2c(C=NC3CCNC3)c[nH]cc-2n1: CS(=O)(=O)c1cc2c(C=NC3CCNC3)cncc2[nH]1, -41.3, -41.2
CS(=O)(=O)C1=Nc2cncc(=CNC3CCNC3)c2=C1: CS(=O)(=O)c1cc2c(C=NC3CCNC3)cncc2[nH]1, -86.1, -84.8